# Enthalpies of homolysis (calculated, gas phase, 298.15 K, from a machine-learned potential, ±0.6 kcal/mol)

## O=S(=O)(NCC(F)(F)F)c1cccc(Cl)c1

| bond | radicals formed | enthalpy of homolysis (kcal/mol) |
| --- | --- | --- |
| C-F | O=S(=O)(NC[C](F)F)c1cccc(Cl)c1 + fluorine atom ([F]) | 126.9 |
| C-H | O=S(=O)(NCC(F)(F)F)c1[c]c(Cl)ccc1 + hydrogen atom ([H]) | 115.9 |
| C-H | O=S(=O)(NCC(F)(F)F)c1cc[c]c(Cl)c1 + hydrogen atom ([H]) | 114.9 |
| C-H | O=S(=O)(NCC(F)(F)F)c1[c]ccc(Cl)c1 + hydrogen atom ([H]) | 114.9 |
| C-H | O=S(=O)(NCC(F)(F)F)c1c[c]cc(Cl)c1 + hydrogen atom ([H]) | 113.5 |
| N-H | O=S(=O)([N]CC(F)(F)F)c1cccc(Cl)c1 + hydrogen atom ([H]) | 102.3 |
| C-Cl | O=S(=O)(NCC(F)(F)F)c1c[c]ccc1 + chlorine atom ([Cl]) | 96.5 |
| C-H | O=S(=O)(N[CH]C(F)(F)F)c1cccc(Cl)c1 + hydrogen atom ([H]) | 95.8 |
| C-C | [CH2]NS(=O)(=O)c1cccc(Cl)c1 + F[C](F)F | 93.3 |
| C-N | [NH]S(=O)(=O)c1cccc(Cl)c1 + [CH2]C(F)(F)F | 89.6 |
| C-S | O=[S](=O)NCC(F)(F)F + Clc1c[c]ccc1 | 84.3 |
| N-S | O=[S](=O)c1cccc(Cl)c1 + [NH]CC(F)(F)F | 74.0 |

## O=S(=O)(NCC(F)(F)F)c1ccccc1

| bond | radicals formed | enthalpy of homolysis (kcal/mol) |
| --- | --- | --- |
| C-F | O=S(=O)(NC[C](F)F)c1ccccc1 + fluorine atom ([F]) | 127.5 |
| C-H | O=S(=O)(NCC(F)(F)F)c1[c]cccc1 + hydrogen atom ([H]) | 114.1 |
| C-H | O=S(=O)(NCC(F)(F)F)c1c[c]ccc1 + hydrogen atom ([H]) | 113.3 |
| C-H | O=S(=O)(NCC(F)(F)F)c1cc[c]cc1 + hydrogen atom ([H]) | 113.2 |
| N-H | O=S(=O)([N]CC(F)(F)F)c1ccccc1 + hydrogen atom ([H]) | 101.8 |
| C-H | O=S(=O)(N[CH]C(F)(F)F)c1ccccc1 + hydrogen atom ([H]) | 95.6 |
| C-C | [CH2]NS(=O)(=O)c1ccccc1 + F[C](F)F | 93.3 |
| C-N | [NH]S(=O)(=O)c1ccccc1 + [CH2]C(F)(F)F | 89.2 |
| C-S | O=[S](=O)NCC(F)(F)F + phenyl radical ([c]1ccccc1) | 85.2 |
| N-S | O=[S](=O)c1ccccc1 + [NH]CC(F)(F)F | 73.6 |

## O=S(=O)(NCC1CC1)c1cccc(Br)c1

| bond | radicals formed | enthalpy of homolysis (kcal/mol) |
| --- | --- | --- |
| C-H | O=S(=O)(NCC1CC1)c1[c]c(Br)ccc1 + hydrogen atom ([H]) | 115.4 |
| C-H | O=S(=O)(NCC1CC1)c1[c]ccc(Br)c1 + hydrogen atom ([H]) | 115.0 |
| C-H | O=S(=O)(NCC1CC1)c1cc[c]c(Br)c1 + hydrogen atom ([H]) | 114.4 |
| C-H | O=S(=O)(NCC1CC1)c1c[c]cc(Br)c1 + hydrogen atom ([H]) | 113.2 |
| C-H | O=S(=O)(NCC1[CH]C1)c1cccc(Br)c1 + hydrogen atom ([H]) | 109.2 |
| C-H | O=S(=O)(NC[C]1CC1)c1cccc(Br)c1 + hydrogen atom ([H]) | 107.8 |
| N-H | O=S(=O)([N]CC1CC1)c1cccc(Br)c1 + hydrogen atom ([H]) | 102.1 |
| C-C | [CH2]NS(=O)(=O)c1cccc(Br)c1 + [CH]1CC1 | 95.3 |
| C-H | O=S(=O)(N[CH]C1CC1)c1cccc(Br)c1 + hydrogen atom ([H]) | 93.9 |
| C-N | [NH]S(=O)(=O)c1cccc(Br)c1 + [CH2]C1CC1 | 88.3 |
| C-S | O=[S](=O)NCC1CC1 + Brc1c[c]ccc1 | 84.4 |
| C-Br | O=S(=O)(NCC1CC1)c1c[c]ccc1 + bromine atom ([Br]) | 81.7 |
| N-S | O=[S](=O)c1cccc(Br)c1 + [NH]CC1CC1 | 75.6 |